Relaxed molecules, calculated positions (bohr). Atoms in no particular order

atom x y z
H1 0.221 7.097 5.356
O2 -2.113 -2.064 4.846
C3 -0.715 -1.665 -6.130
C4 0.742 5.781 3.874
H5 -2.014 -4.696 0.835
C6 -3.909 -0.059 1.262
O7 -2.130 2.986 5.908
C8 -1.564 -1.048 2.452
H9 2.408 -0.632 -8.505
N10 -5.716 0.723 0.309
C11 0.278 -2.568 -1.759
H12 -2.099 -1.513 -7.622
C13 -0.542 -3.259 0.873
H14 5.563 -1.028 -5.070
H15 1.042 -4.026 1.946
C16 0.347 1.114 2.631
H17 -2.616 -0.651 5.894
C18 2.817 -2.086 -2.282
H19 0.144 6.517 2.044
C20 -1.479 -2.364 -3.715
H21 2.789 5.550 3.798
C22 1.817 -1.170 -6.625
H23 2.093 0.361 3.447
H24 4.205 -2.272 -0.790
H25 0.813 1.827 0.755
C26 3.586 -1.390 -4.696
C27 -0.514 3.277 4.302
H28 -3.453 -2.741 -3.345

Bonds of each atom but hydrogen, with their lengths:
O2: C8 2.658, H17 1.830
C3: H12 2.041, C20 2.628, C22 2.627
C4: H1 2.049, H19 2.061, H21 2.061, C27 2.834
C6: C8 2.809, N10 2.187
O7: C27 2.297
C8: O2 2.658, C6 2.809, C13 2.903, C16 2.891
N10: C6 2.187
C11: C13 2.842, C18 2.637, C20 2.637
C13: H5 2.057, C8 2.903, C11 2.842, H15 2.061
C16: C8 2.891, H23 2.069, H25 2.060, C27 2.866
C18: C11 2.637, H24 2.046, C26 2.627
C20: C3 2.628, C11 2.637, H28 2.043
C22: C3 2.627, H9 2.043, C26 2.627
C26: H14 2.044, C18 2.627, C22 2.627
C27: C4 2.834, O7 2.297, C16 2.866

Double bond: O7=C27
Triple bond: C6#N10
Aromatic bonds: C3:C20, C3:C22, C11:C18, C11:C20, C18:C26, C22:C26

SMILES: CC(=O)C[C@@](O)(C#N)Cc1ccccc1

Atoms in the order of the SMILES: C4, C27, O7, C16, C8, O2, C6, N10, C13, C11, C20, C3, C22, C26, C18

---

atom x y z
H1 -3.864 0.202 -3.903
C2 4.488 3.693 4.576
C3 1.509 1.778 1.946
C4 -2.894 -3.123 0.571
N5 -5.570 -3.149 0.231
O6 -1.738 -4.863 1.482
C7 1.036 -0.406 0.175
H8 3.177 3.807 6.153
C9 -1.791 -0.703 -0.419
C10 2.323 0.115 -2.404
H11 -1.797 -2.398 -4.164
H12 4.440 5.463 3.532
H13 1.800 -2.102 1.045
H14 0.628 1.076 -6.064
N15 -7.551 -6.925 1.609
H16 3.004 -1.667 -3.181
H17 -2.835 0.860 0.426
O18 3.829 1.627 2.957
C19 -2.035 -0.526 -3.324
C20 0.194 1.145 -4.055
O21 0.070 3.491 2.378
H22 -0.210 3.104 -3.547
N23 -6.531 -5.173 0.980
H24 6.383 3.292 5.234
H25 3.937 1.379 -2.235

Bonds of each atom but hydrogen, with their lengths:
C2: H8 2.054, H12 2.056, O18 2.706, H24 2.046
C3: C7 2.851, O18 2.535, O21 2.279
C4: N5 2.698, O6 2.279, C9 2.838
N5: C4 2.698, N23 2.362
O6: C4 2.279
C7: C3 2.851, C9 2.904, C10 2.929, H13 2.054
C9: C4 2.838, C7 2.904, H17 2.061, C19 2.921
C10: C7 2.929, H16 2.060, C20 2.884, H25 2.057
N15: N23 2.123
O18: C2 2.706, C3 2.535
C19: H1 2.052, C9 2.921, H11 2.066, C20 2.880
C20: C10 2.884, H14 2.057, C19 2.880, H22 2.064
O21: C3 2.279
N23: N5 2.362, N15 2.123

Double bonds: C3=O21, C4=O6, N5=N23, N15=N23

SMILES: COC(=O)[C@@H]1CCC[C@H]1C(=O)N=[N+]=[N-]

Atoms in the order of the SMILES: C2, O18, C3, O21, C7, C10, C20, C19, C9, C4, O6, N5, N23, N15